**Bond dissociation enthalpies (computed, isolated molecules, 298.15 K, some bonds left out, ±0.02 eV)**

O=[N+]([O-])C=CCOO

| bond | radicals formed | bond dissociation enthalpy (eV) |
| --- | --- | --- |
| C-O | [CH2]C=C[N+](=O)[O-] + [O]O | 2.302 |
| O-O | [O]CC=C[N+](=O)[O-] + [OH] | 1.928 |
| C-H | O=[N+]([O-])[C]=CCOO + [H] | 5.078 |
| C-H | O=[N+]([O-])C=[C]COO + [H] | 4.852 |
| C-H | O=[N+]([O-])C=C[CH]OO + [H] | 3.482 |
| O-H | [O]OCC=C[N+](=O)[O-] + [H] | 3.794 |
| C-N | O=[N+][O-] + [CH]=CCOO | 3.103 |

CC(N)(C#N)CC(=O)O

| bond | radicals formed | bond dissociation enthalpy (eV) |
| --- | --- | --- |
| C-C | [CH3] + N#C[C](N)CC(=O)O | 3.220 |
| C-N | C[C](C#N)CC(=O)O + [NH2] | 3.428 |
| C-C | C[C](N)CC(=O)O + [C]#N | 4.787 |
| C-C | C[C](N)C#N + [CH2]C(=O)O | 3.044 |
| C-C | [CH2]C(C)(N)C#N + O=[C]O | 4.089 |
| C-O | CC(N)(C#N)C[C]=O + [OH] | 4.788 |
| C-H | [CH2]C(N)(C#N)CC(=O)O + [H] | 4.508 |
| N-H | CC([NH])(C#N)CC(=O)O + [H] | 4.523 |
| C-H | CC(N)(C#N)[CH]C(=O)O + [H] | 4.259 |
| O-H | CC(N)(C#N)CC([O])=O + [H] | 4.848 |

COc1cccnc1F

| bond | radicals formed | bond dissociation enthalpy (eV) |
| --- | --- | --- |
| C-O | [CH3] + [O]c1cccnc1F | 2.804 |
| C-O | C[O] + Fc1[c]cccn1 | 4.373 |
| C-F | COc1[c]nccc1 + [F] | 5.296 |
| C-H | [CH2]Oc1cccnc1F + [H] | 4.262 |
| C-H | COc1[c]ccnc1F + [H] | 4.901 |
| C-H | COc1c[c]cnc1F + [H] | 4.947 |
| C-H | COc1cc[c]nc1F + [H] | 4.772 |

[N-]=[N+]=CCCF

| bond | radicals formed | bond dissociation enthalpy (eV) |
| --- | --- | --- |
| C-C | [CH]=[N+]=[N-] + [CH2]CF | 3.747 |
| C-C | [CH2]C=[N+]=[N-] + [CH2]F | 3.180 |
| C-F | [CH2]CC=[N+]=[N-] + [F] | 4.903 |
| C-H | [N-]=[N+]=[C]CCF + [H] | 4.176 |
| C-H | [N-]=[N+]=C[CH]CF + [H] | 3.263 |
| C-H | [N-]=[N+]=CC[CH]F + [H] | 4.329 |